Computed bond lengths and angles (gas phase, atoms numbered as in the SMILES, hydrogens last)

C=C(C)C/N=N/C

bond: length (Å)
C1=C2: 1.334
C2-C3: 1.498
C2-C4: 1.503
C4-N5: 1.472
N5=N6: 1.238
N6-C7: 1.460

angle: value (degrees)
C1-C2-C3: 123.1
C1-C2-C4: 120.4
C3-C2-C4: 116.5
C2-C4-N5: 109.6
C4-N5-N6: 112.2
N5-N6-C7: 112.5

C/N=N\C

bond: length (Å)
C1-N2: 1.473
N2=N3: 1.243
N3-C4: 1.473

angle: value (degrees)
C1-N2-N3: 119.1
N2-N3-C4: 119.1

C/N=N/CBr

bond: length (Å)
C1-N2: 1.458
N2=N3: 1.240
N3-C4: 1.457
C4-Br5: 1.934

angle: value (degrees)
C1-N2-N3: 112.5
N2-N3-C4: 111.0
N3-C4-Br5: 108.1

C/N=N\CBr

bond: length (Å)
C1-N2: 1.474
N2=N3: 1.242
N3-C4: 1.470
C4-Br5: 1.942

angle: value (degrees)
C1-N2-N3: 120.3
N2-N3-C4: 119.8
N3-C4-Br5: 110.2

C/N=N\CC(=O)O

bond: length (Å)
C1-N2: 1.469
N2=N3: 1.240
N3-C4: 1.470
C4-C5: 1.521
C5=O6: 1.198
C5-O7: 1.335

angle: value (degrees)
C1-N2-N3: 118.5
N2-N3-C4: 120.9
N3-C4-C5: 110.0
C4-C5-O6: 121.6
C4-C5-O7: 115.4
O6-C5-O7: 123.0

C/N=N/CC(C)(C)C

bond: length (Å)
C1-N2: 1.461
N2=N3: 1.240
N3-C4: 1.463
C4-C5: 1.533
C5-C6: 1.526
C5-C7: 1.526
C5-C8: 1.526

angle: value (degrees)
C1-N2-N3: 112.5
N2-N3-C4: 112.7
N3-C4-C5: 111.2
C4-C5-C6: 109.7
C4-C5-C7: 110.5
C4-C5-C8: 107.6
C6-C5-C7: 109.9
C6-C5-C8: 109.6
C7-C5-C8: 109.6